**Computed geometry (gas phase, Å, at the energy minimum)**

23
C6H12O3S2
H 0.6334 0.1431 -1.7980
S 2.3791 -0.8064 -0.5397
C -0.8797 -0.6127 0.4825
H -0.2087 -0.7613 1.3328
H 1.5504 -2.7509 0.5927
H -2.0696 3.9900 1.8567
H 0.9928 -1.5208 -2.3366
C -1.5160 3.3816 1.1465
H -2.4848 0.9472 -0.9912
C 0.8183 -0.8795 -1.4740
H -1.8595 -1.0206 0.7346
C -0.9557 0.8788 0.1961
H -1.8566 3.6023 0.1388
O -1.5465 1.1483 -1.0641
O 2.1359 0.0081 0.6768
H 0.0467 1.3017 0.1546
C 2.4211 -2.5235 -0.0181
H 2.4498 -3.1651 -0.8970
H -0.4543 3.5972 1.2407
H 3.3310 -2.6381 0.5648
C -0.3318 -1.4323 -0.6631
O -0.7502 -2.5463 -0.8939
S -1.8449 1.6591 1.5580

Structure: CS[C@H](O)CC(=O)C[S@](C)=O

29
C12H13NO2S
H -2.8371 -1.0865 0.4159
C -1.6444 1.3898 0.3939
H -0.7461 3.2471 -0.2084
H 3.0867 2.8755 0.0787
C 1.2618 -2.5640 -1.5709
H -2.6170 1.8617 0.5614
O -1.1281 0.4849 2.5465
H -0.5781 2.3748 2.4320
C 0.4796 -1.8469 0.5875
C -0.0116 -2.3652 -2.1037
H -2.0214 -1.7544 -1.6956
C 1.5075 -2.3028 -0.2213
C -1.5208 0.2786 1.4158
C -0.8001 -1.6488 0.0662
H 2.4985 -2.4531 0.1812
H -0.1935 -2.5695 -3.1485
C 2.3218 -3.0397 -2.4124
H 1.7867 3.8899 -0.5726
C 2.0532 3.1842 0.2113
H 1.9312 3.6435 1.1877
O -0.5743 3.0855 1.7758
C -0.5646 2.4613 0.5238
C -1.8932 -1.1175 0.9617
H 0.6714 -1.6287 1.6295
H -2.0082 -1.7391 1.8477
H -1.6435 0.9734 -0.6136
S 1.0402 1.6995 0.1050
C -1.0329 -1.9067 -1.2830
N 3.1764 -3.4266 -3.0914

Structure: CS[C@H](O)CC(=O)Cc1ccc(C#N)cc1

21
C6H12O2S
H -1.1888 2.3006 2.7835
H 2.3383 -1.2369 -1.9498
O 0.8145 0.8813 -1.8561
S 0.0504 0.2366 2.8271
H 0.5180 2.5043 3.2238
H -2.2157 0.0204 2.0278
C -0.9434 -0.0611 0.3125
H -1.2590 -1.4832 1.9067
C -0.1699 2.0024 2.5477
C 0.0841 -0.9059 -0.3995
H -0.5922 -0.5258 -2.3918
H -0.2598 -1.9446 -0.3777
O -1.4806 0.8943 -0.2160
H 1.0100 -0.8704 0.1809
C 0.3450 -0.4570 -1.8294
C 1.3974 -1.3143 -2.4939
C -1.2542 -0.4056 1.7483
H 0.0678 2.2770 1.5235
H 1.0897 -2.3591 -2.5148
H 1.5629 -0.9765 -3.5143
H 0.0856 1.4235 -1.5385

Structure: CSCC(=O)C[C@H](C)O